# Heats of reaction, computed (isolated molecules, 298.15 K, ±0.03 eV)

reaction	type	ΔH (eV)
CCN1CC(C(C)=O)CC1=O + CN ⇌ CCN1CC(C(C)=NC)CC1=O + O	imine formation with methylamine	-0.046
CCN1CC(C(C)=O)CC1=O + ClCl ⇌ CC(=O)C1CC(=O)N(C(C)Cl)C1 + Cl	chlorination of a saturated carbon	-1.397
CCN1CC(C(C)=O)CC1=O + ClCl ⇌ CCN1CC(Cl)(C(C)=O)CC1=O + Cl	chlorination of a saturated carbon	-1.255
CCN1CC(C(C)=O)CC1=O + CO ⇌ CCN1CC(C(C)(O)OC)CC1=O	addition of methanol to the carbonyl group	-0.432
COc1ccc2c(SC)c[nH]c2c1 + ClCl ⇌ COc1cc(Cl)c2c(SC)c[nH]c2c1 + Cl	chlorination of the aromatic ring	-1.220
COc1ccc2c(SC)c[nH]c2c1 + O[N+](=O)[O-] ⇌ COc1cc2[nH]cc(SC)c2cc1[N+](=O)[O-] + O	nitration of the aromatic ring with nitric acid	-1.106
COc1ccc2c(SC)c[nH]c2c1 + ClCl ⇌ CSc1c[nH]c2cc(OCCl)ccc12 + Cl	chlorination of a saturated carbon	-1.325
COc1ccc2c(SC)c[nH]c2c1 + OO ⇌ COc1ccc2c(S(C)=O)c[nH]c2c1 + O	oxidation of the sulfur atom with hydrogen peroxide	-2.182